**Conformers, computed (isolated molecules, atoms numbered as in the SMILES, hydrogens last, ±0.1 kcal/mol)**

O/C=C\C1CCC1

conformer: shape | energy above the lowest (kcal/mol)
1: H8-O1-C2-C3 -2°; C2-C3-C4-C5 178° | 0.00
2: H8-O1-C2-C3 179°; C2-C3-C4-C5 -128° | 0.07
3: H8-O1-C2-C3 1°; C2-C3-C4-C5 -176° | 0.80
4: H8-O1-C2-C3 0°; C2-C3-C4-C5 -55° | 1.42
5: H8-O1-C2-C3 -180°; C2-C3-C4-C5 -53° | 1.47

C[C@H]1CCN(C=O)C(=O)C1

conformer: shape; energy above the lowest (kcal/mol)
1: C4-N5-C6-O7 1°; 0.00
2: C4-N5-C6-O7 -1°; 0.88
3: C4-N5-C6-O7 0°; 2.09
4: C4-N5-C6-O7 -2°; 2.09